## Geometry (computed, gas phase, Å, at the energy minimum)

41
C13H20N4O3S
C 2.90 -0.49 -2.20
C -2.86 -2.22 3.35
H 3.04 -0.63 -1.13
C 0.31 -0.71 -2.37
C 2.45 1.89 -1.30
O -1.49 3.39 2.43
H 0.31 1.93 -1.53
H 0.51 -2.10 3.48
C -0.50 -1.88 3.18
H 2.16 1.21 -3.33
H 2.56 2.94 -1.59
C 1.04 1.71 -0.75
N -0.64 -0.96 2.22
H 3.16 1.71 -0.49
N -2.02 0.31 0.81
C 2.84 1.02 -2.50
O -2.54 -1.38 -0.92
H 0.88 2.43 0.04
H 3.82 1.35 -2.83
H -0.45 -1.37 -2.80
N -1.64 1.99 2.36
H 0.18 0.26 -2.85
H 0.06 -1.53 -0.38
C -1.58 -2.53 3.78
H -3.99 -0.99 1.97
C 0.01 -0.56 -0.89
C -1.88 -0.68 1.84
O -2.09 0.98 -1.56
H 0.67 0.34 0.79
H -3.72 -2.72 3.78
H 3.77 -0.92 -2.69
N 0.83 0.37 -0.20
C 1.68 -1.29 -2.68
S -1.79 -0.17 -0.77
H -1.83 2.35 0.32
H -1.40 -3.26 4.55
H -1.40 3.53 3.37
H 1.74 -1.39 -3.76
H 1.75 -2.31 -2.27
C -3.02 -1.27 2.36
C -1.81 1.65 1.14

Structure: O=S(=O)([C@H]1CCCCCCN1)N(/C=N/O)c1ccccn1